One bond to hydrogen stretched or pressed: calculated positions (nm) and forces (kJ/mol/nm, ±9); atoms in the order of the SMILES, hydrogens last

molecule,bond,relaxed length (nm),length (nm),"force on H, away from its neighbour (kJ/mol/nm)",energy above the relaxed shape (kJ/mol)
N=C(CN)OCC(F)F,C3–H12,0.1092,0.1201,-2455,15.0
C#Cc1nccc(C(C)(C)C)n1,C9–H16,0.1089,0.0958,6166,35.4
CS[C@@H]1C=C[C@@H](Cl)C=C1,C6–H16,0.1090,0.1199,-2489,15.1
C/N=C(/C)CN,C4–H11,0.1091,0.1310,-3749,50.2
C=C(C)CNC(=O)[C@H](N)Cc1ccccc1,C3–H20,0.1090,0.1418,-4319,95.3
CC(=O)ONCC=O,C6–H13,0.1093,0.1202,-2497,15.1

## N=C(CN)OCC(F)F

Positions:
N1 0.0477 -0.1199 0.0452
C2 -0.0107 -0.0393 -0.0325
C3 -0.0227 -0.0486 -0.1826
N4 0.0224 -0.1786 -0.2294
O5 -0.0726 0.0723 0.0120
C6 -0.0712 0.0923 0.1526
C7 0.0612 0.1478 0.1993
F8 0.0845 0.2679 0.1407
F9 0.0523 0.1689 0.3333
H10 0.0863 -0.1952 -0.0114
H11 0.0410 0.0289 -0.2252
H12 -0.1357 -0.0209 -0.2124
H13 0.0531 -0.1737 -0.3253
H14 -0.0524 -0.2464 -0.2253
H15 -0.1486 0.1654 0.1737
H16 -0.0905 -0.0011 0.2049
H17 0.1457 0.0825 0.1795

Forces:
N1 34 -46 15
C2 -170 65 -77
C3 -2052 375 -579
N4 -88 77 23
O5 12 -2 1
C6 29 8 -9
C7 2 -24 12
F8 -5 3 -4
F9 -1 4 2
H10 4 3 6
H11 -93 24 -31
H12 2315 -521 632
H13 -4 14 -13
H14 31 9 13
H15 -9 14 1
H16 -4 -5 10
H17 -3 4 -5

## C#Cc1nccc(C(C)(C)C)n1

Positions:
C1 0.3467 0.3045 -0.0847
C2 0.2749 0.2281 -0.0251
C3 0.1893 0.1370 0.0461
N4 0.2170 0.1180 0.1757
C5 0.1361 0.0330 0.2387
C6 0.0306 -0.0315 0.1757
C7 0.0104 -0.0047 0.0407
C8 -0.1003 -0.0668 -0.0425
C9 -0.1863 -0.1625 0.0394
C10 -0.1880 0.0459 -0.0978
C11 -0.0361 -0.1430 -0.1588
N12 0.0908 0.0806 -0.0240
H13 0.4097 0.3718 -0.1370
H14 0.1568 0.0163 0.3436
H15 -0.0324 -0.0994 0.2308
H16 -0.2546 -0.1994 -0.0168
H17 -0.2353 -0.1116 0.1224
H18 -0.1276 -0.2454 0.0792
H19 -0.2359 0.1013 -0.0170
H20 -0.1283 0.1152 -0.1567
H21 -0.2661 0.0037 -0.1613
H22 0.0253 -0.0762 -0.2189
H23 0.0267 -0.2243 -0.1222
H24 -0.1140 -0.1857 -0.2219

Forces:
C1 -15 -9 7
C2 -4 -3 -3
C3 13 19 8
N4 -12 -22 10
C5 23 35 -40
C6 -13 -27 53
C7 -20 19 -47
C8 91 20 91
C9 4162 2250 3450
C10 6 -16 -36
C11 -24 36 11
N12 19 -2 0
H13 11 8 -8
H14 -1 -4 14
H15 10 8 -16
H16 -4387 -2356 -3637
H17 75 33 58
H18 72 41 61
H19 -5 11 15
H20 -15 -14 11
H21 8 11 5
H22 -2 -5 2
H23 14 -16 4
H24 -5 -14 -17

## CS[C@@H]1C=C[C@@H](Cl)C=C1

Positions:
C1 0.1309 -0.1543 0.1204
S2 0.0737 -0.2310 -0.0320
C3 -0.0231 -0.0924 -0.1034
C4 0.0661 0.0233 -0.1328
C5 0.0539 0.1421 -0.0732
C6 -0.0535 0.1721 0.0255
Cl7 -0.1451 0.3188 -0.0308
C8 -0.1501 0.0607 0.0458
C9 -0.1374 -0.0578 -0.0143
H10 0.1902 -0.2296 0.1717
H11 0.0469 -0.1258 0.1833
H12 0.1932 -0.0676 0.0993
H13 -0.0599 -0.1360 -0.1966
H14 0.1463 0.0060 -0.2032
H15 0.1226 0.2225 -0.0961
H16 -0.0069 0.2081 0.1299
H17 -0.2337 0.0803 0.1116
H18 -0.2098 -0.1360 0.0043

Forces:
C1 -1 11 -12
S2 -6 -3 -10
C3 12 -14 18
C4 -15 26 29
C5 20 48 79
C6 879 737 1956
Cl7 47 -47 39
C8 23 23 71
C9 14 16 5
H10 6 -1 3
H11 6 5 2
H12 -9 -10 8
H13 -5 -7 -6
H14 3 2 -9
H15 -18 -12 -1
H16 -953 -788 -2161
H17 -3 4 -6
H18 0 12 -6

## C/N=C(/C)CN

Positions:
C1 0.2027 0.0380 -0.0629
N2 0.1316 -0.0353 0.0414
C3 0.0054 -0.0493 0.0316
C4 -0.0669 -0.1249 0.1391
C5 -0.0817 0.0079 -0.0786
N6 -0.1428 0.1369 -0.0443
H7 0.3047 0.0548 -0.0297
H8 0.2065 -0.0194 -0.1556
H9 0.1577 0.1350 -0.0850
H10 -0.1077 -0.2176 0.0987
H11 -0.1680 -0.0556 0.1852
H12 0.0009 -0.1481 0.2206
H13 -0.0246 0.0208 -0.1703
H14 -0.1624 -0.0620 -0.1006
H15 -0.2014 0.1268 0.0375
H16 -0.0708 0.2036 -0.0195

Forces:
C1 3 -12 20
N2 34 1 53
C3 -239 134 16
C4 -2385 1687 1087
C5 -18 34 5
N6 35 -10 -29
H7 -10 -4 -1
H8 5 -9 -7
H9 -10 -12 2
H10 -181 105 58
H11 2890 -1996 -1312
H12 -120 106 96
H13 -2 -1 2
H14 5 -9 3
H15 -4 -8 10
H16 -2 -6 -3

## C=C(C)CNC(=O)[C@H](N)Cc1ccccc1

Positions:
C1 -0.0378 -0.0161 -0.4274
C2 -0.0339 0.0420 -0.3073
C3 -0.1510 0.0450 -0.2140
C4 0.0916 0.1094 -0.2586
N5 0.1435 0.0468 -0.1388
C6 0.1499 0.1096 -0.0200
O7 0.1139 0.2250 -0.0010
C8 0.2104 0.0261 0.0935
N9 0.2215 -0.1146 0.0559
C10 0.1342 0.0525 0.2246
C11 -0.0049 -0.0048 0.2231
C12 -0.1112 0.0665 0.1670
C13 -0.2386 0.0108 0.1617
C14 -0.2618 -0.1169 0.2118
C15 -0.1569 -0.1885 0.2683
C16 -0.0297 -0.1325 0.2740
H17 -0.1278 -0.0638 -0.4638
H18 0.0489 -0.0170 -0.4921
H19 -0.1785 0.1480 -0.1907
H20 -0.1192 -0.0175 -0.0908
H21 -0.2371 -0.0054 -0.2574
H22 0.0713 0.2132 -0.2321
H23 0.1675 0.1078 -0.3369
H24 0.1772 -0.0483 -0.1402
H25 0.3117 0.0650 0.1055
H26 0.2938 -0.1599 0.1102
H27 0.1347 -0.1628 0.0763
H28 0.1912 0.0080 0.3062
H29 0.1305 0.1602 0.2400
H30 -0.0930 0.1654 0.1272
H31 -0.3198 0.0673 0.1182
H32 -0.3608 -0.1599 0.2074
H33 -0.1741 -0.2874 0.3086
H34 0.0513 -0.1879 0.3199

Forces:
C1 -38 -33 -10
C2 0 -94 349
C3 877 -1529 2854
C4 17 8 20
N5 67 10 -23
C6 -7 7 -3
O7 -3 -2 -6
C8 -17 -14 10
N9 26 -7 4
C10 -8 12 -23
C11 11 -7 5
C12 -11 -2 37
C13 -2 7 26
C14 19 11 9
C15 -10 -9 10
C16 0 4 -15
H17 -5 -11 -1
H18 -20 31 5
H19 90 -136 280
H20 -996 1903 -3747
H21 43 -152 216
H22 2 -8 2
H23 -11 0 9
H24 -10 8 3
H25 5 2 -1
H26 -13 10 -6
H27 -2 2 -2
H28 6 2 8
H29 -1 -3 4
H30 2 -9 -1
H31 1 0 -5
H32 -16 -4 -2
H33 2 9 -7
H34 1 0 4

## CC(=O)ONCC=O

Positions:
C1 -0.0968 0.2111 -0.1101
C2 -0.1052 0.0649 -0.0796
O3 -0.1505 -0.0208 -0.1509
O4 -0.0544 0.0391 0.0435
N5 -0.0562 -0.1006 0.0787
C6 0.0762 -0.1522 0.0473
C7 0.1778 -0.0955 0.1436
O8 0.2946 -0.0834 0.1165
H9 -0.1338 0.2691 -0.0261
H10 0.0074 0.2382 -0.1264
H11 -0.1544 0.2320 -0.1995
H12 -0.1224 -0.1410 0.0125
H13 0.1116 -0.1315 -0.0657
H14 0.0717 -0.2602 0.0634
H15 0.1376 -0.0674 0.2424

Forces:
C1 16 -13 -18
C2 11 -6 0
O3 -12 -4 -11
O4 -14 16 42
N5 108 -20 -117
C6 550 454 -2083
C7 114 26 -152
O8 -57 0 50
H9 -3 7 12
H10 -6 -5 5
H11 -5 2 -1
H12 0 1 9
H13 -709 -444 2353
H14 17 -1 -86
H15 -10 -12 -6